Reaction enthalpies from bond strengths, computed (isolated molecules, 298.15 K, bond dissociation enthalpies in kcal/mol, ±0.5 kcal/mol):

CC(=O)C1CCN(S)CC1 + C → CC + O=CC1CCN(S)CC1
Broken: C-C in CC(=O)C1CCN(S)CC1 84.2, C-H in C 104.7
Formed: C-C in CC 90.0, C-H in O=CC1CCN(S)CC1 89.4
ΔH = 188.9 - 179.4 = 9.5 kcal/mol